**Calculated bond strengths (isolated molecules, 298.15 K, ±0.5 kcal/mol)**

O=C(CCO)NCc1ccccc1:

bond,radicals formed,bond dissociation enthalpy (kcal/mol)
C-C,O=[C]NCc1ccccc1 + [CH2]CO,91.1
C-C,[CH2]C(=O)NCc1ccccc1 + [CH2]O,86.2
C-O,[CH2]CC(=O)NCc1ccccc1 + [OH],96.9
C-N,O=[C]CCO + [NH]Cc1ccccc1,98.9
C-N,[NH]C(=O)CCO + [CH2]c1ccccc1,84.9
C-C,[CH2]NC(=O)CCO + [c]1ccccc1,96.4
C-H,O=C([CH]CO)NCc1ccccc1 + [H],96.1
C-H,O=C(C[CH]O)NCc1ccccc1 + [H],93.8
O-H,[O]CCC(=O)NCc1ccccc1 + [H],107.1
N-H,O=C(CCO)[N]Cc1ccccc1 + [H],108.9
C-H,O=C(CCO)N[CH]c1ccccc1 + [H],83.2
C-H,O=C(CCO)NCc1[c]cccc1 + [H],112.4
C-H,O=C(CCO)NCc1c[c]ccc1 + [H],112.6
C-H,O=C(CCO)NCc1cc[c]cc1 + [H],112.9

O=C(CCc1ccccc1)NCC(F)(F)F:

bond,radicals formed,bond dissociation enthalpy (kcal/mol)
C-C,O=[C]NCC(F)(F)F + [CH2]Cc1ccccc1,91.0
C-C,[CH2]C(=O)NCC(F)(F)F + [CH2]c1ccccc1,75.7
C-C,[CH2]CC(=O)NCC(F)(F)F + [c]1ccccc1,104.0
C-N,O=[C]CCc1ccccc1 + [NH]CC(F)(F)F,98.4
C-N,[NH]C(=O)CCc1ccccc1 + [CH2]C(F)(F)F,97.9
C-C,[CH2]NC(=O)CCc1ccccc1 + F[C](F)F,93.1
C-F,O=C(CCc1ccccc1)NC[C](F)F + [F],127.6
C-H,O=C([CH]Cc1ccccc1)NCC(F)(F)F + [H],95.0
C-H,O=C(C[CH]c1ccccc1)NCC(F)(F)F + [H],88.2
C-H,O=C(CCc1[c]cccc1)NCC(F)(F)F + [H],112.2
C-H,O=C(CCc1c[c]ccc1)NCC(F)(F)F + [H],112.7
C-H,O=C(CCc1cc[c]cc1)NCC(F)(F)F + [H],112.9
N-H,O=C(CCc1ccccc1)[N]CC(F)(F)F + [H],108.4
C-H,O=C(CCc1ccccc1)N[CH]C(F)(F)F + [H],94.6

O=C(CCc1ccccc1)NCCO:

bond,radicals formed,bond dissociation enthalpy (kcal/mol)
C-C,O=[C]NCCO + [CH2]Cc1ccccc1,92.1
C-C,[CH2]C(=O)NCCO + [CH2]c1ccccc1,77.2
C-C,[CH2]CC(=O)NCCO + [c]1ccccc1,106.0
C-N,O=[C]CCc1ccccc1 + [NH]CCO,99.5
C-N,[NH]C(=O)CCc1ccccc1 + [CH2]CO,100.7
C-C,[CH2]NC(=O)CCc1ccccc1 + [CH2]O,84.2
C-O,[CH2]CNC(=O)CCc1ccccc1 + [OH],97.9
C-H,O=C([CH]Cc1ccccc1)NCCO + [H],96.4
C-H,O=C(C[CH]c1ccccc1)NCCO + [H],92.3
C-H,O=C(CCc1[c]cccc1)NCCO + [H],112.4
C-H,O=C(CCc1c[c]ccc1)NCCO + [H],112.7
C-H,O=C(CCc1cc[c]cc1)NCCO + [H],113.2
N-H,O=C(CCc1ccccc1)[N]CCO + [H],110.2
C-H,O=C(CCc1ccccc1)N[CH]CO + [H],93.9
C-H,O=C(CCc1ccccc1)NC[CH]O + [H],93.5
O-H,[O]CCNC(=O)CCc1ccccc1 + [H],107.2

O=C(CCc1ccccc1)NCS:

bond,radicals formed,bond dissociation enthalpy (kcal/mol)
C-C,O=[C]NCS + [CH2]Cc1ccccc1,90.8
C-C,[CH2]C(=O)NCS + [CH2]c1ccccc1,75.3
C-C,[CH2]CC(=O)NCS + [c]1ccccc1,104.0
C-N,O=[C]CCc1ccccc1 + [NH]CS,97.6
C-N,[NH]C(=O)CCc1ccccc1 + [CH2]S,91.4
C-S,[CH2]NC(=O)CCc1ccccc1 + [SH],69.3
C-H,O=C([CH]Cc1ccccc1)NCS + [H],94.8
C-H,O=C(C[CH]c1ccccc1)NCS + [H],88.0
C-H,O=C(CCc1[c]cccc1)NCS + [H],113.4
C-H,O=C(CCc1c[c]ccc1)NCS + [H],112.5
C-H,O=C(CCc1cc[c]cc1)NCS + [H],113.0
N-H,O=C(CCc1ccccc1)[N]CS + [H],106.8
C-H,O=C(CCc1ccccc1)N[CH]S + [H],91.5
S-H,O=C(CCc1ccccc1)NC[S] + [H],88.4

O=C(CCl)NCBr:

bond,radicals formed,bond dissociation enthalpy (kcal/mol)
C-C,O=[C]NCBr + [CH2]Cl,86.5
C-Cl,[CH2]C(=O)NCBr + [Cl],79.3
C-N,O=[C]CCl + [NH]CBr,97.9
C-N,[NH]C(=O)CCl + [CH2]Br,98.3
C-Br,[CH2]NC(=O)CCl + [Br],63.8
C-H,O=C([CH]Cl)NCBr + [H],92.7
N-H,O=C(CCl)[N]CBr + [H],112.0
C-H,O=C(CCl)N[CH]Br + [H],95.8

O=C(CCl)NCC(F)(F)F:

bond,radicals formed,bond dissociation enthalpy (kcal/mol)
C-C,O=[C]NCC(F)(F)F + [CH2]Cl,86.5
C-Cl,[CH2]C(=O)NCC(F)(F)F + [Cl],79.9
C-N,O=[C]CCl + [NH]CC(F)(F)F,99.0
C-N,[NH]C(=O)CCl + [CH2]C(F)(F)F,99.7
C-C,[CH2]NC(=O)CCl + F[C](F)F,92.3
C-F,O=C(CCl)NC[C](F)F + [F],127.7
C-H,O=C([CH]Cl)NCC(F)(F)F + [H],93.2
N-H,O=C(CCl)[N]CC(F)(F)F + [H],111.6
C-H,O=C(CCl)N[CH]C(F)(F)F + [H],95.2

O=C(CCl)NCC1CC1:

bond,radicals formed,bond dissociation enthalpy (kcal/mol)
C-C,O=[C]NCC1CC1 + [CH2]Cl,85.8
C-Cl,[CH2]C(=O)NCC1CC1 + [Cl],80.8
C-N,O=[C]CCl + [NH]CC1CC1,99.1
C-N,[NH]C(=O)CCl + [CH2]C1CC1,96.9
C-C,[CH2]NC(=O)CCl + [CH]1CC1,92.8
C-H,O=C([CH]Cl)NCC1CC1 + [H],93.7
N-H,O=C(CCl)[N]CC1CC1 + [H],110.1
C-H,O=C(CCl)N[CH]C1CC1 + [H],92.3
C-H,O=C(CCl)NC[C]1CC1 + [H],106.9
C-H,O=C(CCl)NCC1[CH]C1 + [H],109.0

O=C(CCl)NCCO:

bond,radicals formed,bond dissociation enthalpy (kcal/mol)
C-C,O=[C]NCCO + [CH2]Cl,86.4
C-Cl,[CH2]C(=O)NCCO + [Cl],80.1
C-N,O=[C]CCl + [NH]CCO,98.8
C-N,[NH]C(=O)CCl + [CH2]CO,101.1
C-C,[CH2]NC(=O)CCl + [CH2]O,82.1
C-O,[CH2]CNC(=O)CCl + [OH],96.4
C-H,O=C([CH]Cl)NCCO + [H],93.3
N-H,O=C(CCl)[N]CCO + [H],110.2
C-H,O=C(CCl)N[CH]CO + [H],93.8
C-H,O=C(CCl)NC[CH]O + [H],92.7
O-H,[O]CCNC(=O)CCl + [H],106.1